**Bonds broken and formed (computed, gas phase, 298.15 K, bond dissociation enthalpies in kJ/mol, machine-learned potential, ±2 kJ/mol)**

C=CCC(N)C[N+](=O)[O-] + S → C=CCC(N)S + C[N+](=O)[O-]: ΔH 19.7 kJ/mol
  broken: C-C in C=CCC(N)C[N+](=O)[O-] 348.9, S-H in S 380.5
  formed: C-S in C=CCC(N)S 287.0, C-H in C[N+](=O)[O-] 422.7